## Computed conformers (isolated molecules, atoms numbered as in the SMILES, hydrogens last, ±0.1 kcal/mol)

### NC(=O)C[C@H](C=O)C1CC1

conformer: shape, relative energy (kcal/mol)
- 1: H11-N1-C2-O3 160°; N1-C2-C4-C5 98°; C2-C4-C5-C6 -76°; C4-C5-C6-O7 -5°; C4-C5-C8-C9 -154°; hydrogen bond N1-H···O7 2.25 Å, 0.00
- 2: H11-N1-C2-O3 -171°; N1-C2-C4-C5 -82°; C2-C4-C5-C6 79°; C4-C5-C6-O7 1°; C4-C5-C8-C9 -153°; hydrogen bond N1-H···O7 2.10 Å, 0.32
- 3: H11-N1-C2-O3 161°; N1-C2-C4-C5 101°; C2-C4-C5-C6 -71°; C4-C5-C6-O7 -17°; C4-C5-C8-C9 145°, 2.08
- 4: H11-N1-C2-O3 165°; N1-C2-C4-C5 161°; C2-C4-C5-C6 -62°; C4-C5-C6-O7 -25°; C4-C5-C8-C9 147°, 2.26
- 5: H11-N1-C2-O3 -7°; N1-C2-C4-C5 -83°; C2-C4-C5-C6 82°; C4-C5-C6-O7 -3°; C4-C5-C8-C9 164°; hydrogen bond N1-H···O7 2.11 Å, 2.27

### C#CCC1=CCC[C@H]1CC(C)=O

- 1: C2-C3-C4-C5 -112°; C7-C8-C9-C10 -166°; C8-C9-C10-C11 -171°, 0.00
- 2: C2-C3-C4-C5 -3°; C7-C8-C9-C10 -165°; C8-C9-C10-C11 -170°, 0.71
- 3: C2-C3-C4-C5 0°; C7-C8-C9-C10 -65°; C8-C9-C10-C11 169°, 0.90
- 4: C2-C3-C4-C5 5°; C7-C8-C9-C10 -168°; C8-C9-C10-C11 -169°, 1.23
- 5: C2-C3-C4-C5 -109°; C7-C8-C9-C10 -67°; C8-C9-C10-C11 171°, 1.30

### O=C(O)CC[SiH2]CF

- 1: O1-C2-O3-H9 1°; O1-C2-C4-C5 -12°; C2-C4-C5-Si6 -77°; C4-C5-Si6-C7 46°; C5-Si6-C7-F8 -62°, 0.00
- 2: O1-C2-O3-H9 0°; O1-C2-C4-C5 -1°; C2-C4-C5-Si6 73°; C4-C5-Si6-C7 -71°; C5-Si6-C7-F8 -173°, 0.81
- 3: O1-C2-O3-H9 0°; O1-C2-C4-C5 -3°; C2-C4-C5-Si6 177°; C4-C5-Si6-C7 57°; C5-Si6-C7-F8 51°, 1.10
- 4: O1-C2-O3-H9 0°; O1-C2-C4-C5 5°; C2-C4-C5-Si6 -178°; C4-C5-Si6-C7 -178°; C5-Si6-C7-F8 58°, 1.30
- 5: O1-C2-O3-H9 1°; O1-C2-C4-C5 11°; C2-C4-C5-Si6 74°; C4-C5-Si6-C7 -174°; C5-Si6-C7-F8 -56°, 1.38

### CS[C@H]1CCC[C@@H](OC(=O)c2ncon2)SC1

- 1: C1-S2-C3-C4 73°; C6-C7-O8-C9 -87°; C7-O8-C9-O10 -1°; O8-C9-C11-N12 -179°, 0.00
- 2: C1-S2-C3-C4 177°; C6-C7-O8-C9 -87°; C7-O8-C9-O10 0°; O8-C9-C11-N12 -177°, 0.10
- 3: C1-S2-C3-C4 162°; C6-C7-O8-C9 -87°; C7-O8-C9-O10 0°; O8-C9-C11-N12 178°, 0.44
- 4: C1-S2-C3-C4 177°; C6-C7-O8-C9 -87°; C7-O8-C9-O10 -1°; O8-C9-C11-N12 4°, 0.47
- 5: C1-S2-C3-C4 161°; C6-C7-O8-C9 -87°; C7-O8-C9-O10 0°; O8-C9-C11-N12 0°, 0.85

### CC(=O)[C@H]1NC(=O)[C@H]1F

- 1: C1-C2-C4-N5 -175°, 0.00
- 2: C1-C2-C4-N5 -23°, 0.75